Bonds broken and formed, computed (gas phase, 298.15 K, bond dissociation enthalpies in kJ/mol, machine-learned potential, ±2 kJ/mol)

CC(=O)NCC(C)(C)C(C)=O + chlorine, ClCl → CC(=O)NCC(C)(CCl)C(C)=O + hydrogen chloride, Cl: ΔH -116 kJ/mol
  broken: C-H in CC(=O)NCC(C)(C)C(C)=O 425, Cl-Cl in chlorine, ClCl 242
  formed: C-Cl in CC(=O)NCC(C)(CCl)C(C)=O 352, H-Cl in hydrogen chloride, Cl 431

C=CCC(=O)C=CCC#N + hydrogen bromide, Br → N#CCC=CC(=O)CBr + ethylene, C=C: ΔH 36 kJ/mol
  broken: C-C in C=CCC(=O)C=CCC#N 391, Br-H in hydrogen bromide, Br 365
  formed: C-Br in N#CCC=CC(=O)CBr 258, C-H in ethylene, C=C 462

CC(=O)C=CC=C[SiH3] + ammonia, N → acetamide, CC(N)=O + C=CC=C[SiH3]: ΔH -23 kJ/mol
  broken: C-C in CC(=O)C=CC=C[SiH3] 406, N-H in ammonia, N 449
  formed: C-N in acetamide, CC(N)=O 410, C-H in C=CC=C[SiH3] 468

CC(=O)OCC(=C=O)C1CC1 + methane, C → CC(=C=O)C1CC1 + methyl acetate, COC(C)=O: ΔH 24 kJ/mol
  broken: C-C in CC(=O)OCC(=C=O)C1CC1 361, C-H in methane, C 438
  formed: C-C in CC(=C=O)C1CC1 359, C-H in methyl acetate, COC(C)=O 416